**Acidities, computed (isolated molecules, 298.15 K, machine-learned potential, ±0.5 kcal/mol)**

CC(N)C(=O)NCN:

ion formed: atom, deprotonation enthalpy (kcal/mol)
- CC(N)C(=O)[N-]CN: N, 356.0
- C[C-](N)C(=O)NCN: C, 374.7
- CC([NH-])C(=O)NCN: N, 377.3
- CC(N)C(=O)NC[NH-]: N, 378.5

CC(N)C(=O)NCO:

- CC(N)C(=O)[N-]CO: N, 350.7
- CC(N)C(=O)NC[O-]: O, 362.5
- C[C-](N)C(=O)NCO: C, 368.9

CCC(N)C(=O)NCF:

- CCC(N)C(=O)[N-]CF: N, 350.0
- CC[C-](N)C(=O)NCF: C, 368.6

CCC(N)C(=O)NCS:

- CCC(N)C(=O)NC[S-]: S, 343.3
- CCC(N)C(=O)[N-]CS: N, 349.2
- CC[C-](N)C(=O)NCS: C, 368.8

CCCNC(=O)C(C)N:

- CCC[N-]C(=O)C(C)N: N, 357.6
- CCCNC(=O)[C-](C)N: C, 378.2
- CCCNC(=O)C(C)[NH-]: N, 379.1

CCCNC(=O)C(N)F:

- CCC[N-]C(=O)C(N)F: N, 352.4
- CCCNC(=O)[C-](N)F: C, 379.0

CCCNC(=O)C(N)O:

- CCC[N-]C(=O)C(N)O: N, 352.8
- CCCNC(=O)C(N)[O-]: O, 360.5
- CCCNC(=O)C([NH-])O: N, 373.7
- CCCNC(=O)[C-](N)O: C, 378.6

CCCNC(=O)C(N)S:

- CCCNC(=O)C(N)[S-]: S, 338.9
- CCC[N-]C(=O)C(N)S: N, 353.4
- CCCNC(=O)[C-](N)S: C, 365.6